A molecule relaxed and distorted, computed positions (Å). Atoms in the order of the SMILES, hydrogens last

C[Si](C)(C)C[C@H](O)Cl:

3.550 eV higher:
atom x y z
C1 0.031 0.845 -2.000
Si2 -0.588 0.506 -0.124
C3 -2.495 0.489 -0.219
C4 0.264 1.509 1.057
C5 0.054 -1.416 0.316
C6 1.420 -1.605 0.821
O7 2.203 -0.995 -0.171
Cl8 1.643 -3.190 1.265
H9 1.276 0.872 -1.796
H10 -0.125 0.207 -2.662
H11 -0.112 1.937 -2.235
H12 -2.841 0.149 0.829
H13 -2.704 1.647 -0.396
H14 -2.886 -0.191 -1.006
H15 -0.160 1.323 2.106
H16 -0.153 2.528 0.957
H17 1.280 1.710 1.157
H18 -0.709 -1.776 0.996
H19 -0.092 -1.925 -0.678
H20 1.452 -0.904 1.874
H21 3.166 -1.323 0.189

Relaxed:
atom x y z
C1 0.178 0.865 -1.863
Si2 -0.503 0.415 -0.190
C3 -2.369 0.513 -0.222
C4 0.173 1.563 1.120
C5 -0.056 -1.370 0.258
C6 1.341 -1.539 0.780
O7 2.243 -1.064 -0.164
Cl8 1.699 -3.291 1.140
H9 1.265 0.794 -1.871
H10 -0.206 0.195 -2.634
H11 -0.105 1.882 -2.137
H12 -2.798 0.270 0.751
H13 -2.702 1.516 -0.492
H14 -2.785 -0.181 -0.954
H15 -0.186 1.297 2.114
H16 -0.134 2.592 0.924
H17 1.264 1.543 1.136
H18 -0.754 -1.731 1.014
H19 -0.180 -2.006 -0.623
H20 1.480 -1.057 1.747
H21 3.135 -1.212 0.163